**Computed geometry (isolated molecules, Å, at the energy minimum)**

CP(C)[C@H]1S[C@H](Nc2oc3ccccc3c2CO)[C@H]2NCOC[C@@H]21, C17H23N2O3PS

Rotational constants (GHz): 0.313, 0.141, 0.116

47
C17H23N2O3PS
H 1.148 -0.566 3.005
H 0.528 2.315 2.228
C -0.350 -0.192 1.541
H 4.528 0.839 -0.369
O -0.423 1.407 3.827
O 0.437 -2.607 -2.574
H 1.544 1.806 3.592
H -0.028 -2.307 1.600
C -1.583 1.057 3.116
C 3.923 -1.310 2.678
H 3.628 -2.131 2.025
H -0.829 -2.779 -0.559
C 2.015 0.205 1.179
C -1.491 -0.997 -1.079
H 0.064 -1.160 -4.016
H -1.781 1.838 2.361
H -0.528 0.568 0.763
C 0.932 0.200 2.255
C -1.317 -0.926 -2.424
S 1.640 -1.286 0.168
N -1.434 -0.253 2.499
C -2.119 0.192 -2.861
H -3.409 2.412 -5.048
C -3.198 1.921 -4.109
H -1.938 0.425 -5.004
H 1.028 -2.021 -2.085
C 4.690 0.019 0.330
H 3.336 -1.345 3.594
H -3.952 2.211 -0.785
H -4.405 3.297 -2.984
H -1.090 -2.477 -3.875
N -1.077 -1.906 -0.115
P 3.730 0.321 1.864
C -2.373 0.804 -4.090
H 5.751 -0.010 0.575
C -3.523 1.831 -1.699
C 0.701 1.522 2.968
H -2.295 -0.506 2.027
H 4.971 -1.424 2.953
C -0.076 -1.514 0.857
H -2.398 1.026 3.833
C -2.703 0.718 -1.707
C -3.766 2.427 -2.933
H 4.412 -0.922 -0.148
O -2.340 -0.013 -0.614
C -0.467 -1.793 -3.298
H 1.889 1.082 0.539

CP(C)[C@H]1S[C@H](Nc2oc3ccccc3c2CO)[C@@H]2NCOC[C@H]21, C17H23N2O3PS

Rotational constants (GHz): 0.396, 0.112, 0.102

47
C17H23N2O3PS
O -0.221 -2.785 3.418
C -4.341 -0.959 -0.930
H -4.097 0.067 -1.194
C -0.132 0.517 0.874
S -1.325 0.131 -0.483
H -5.425 -1.045 -0.864
C 3.350 2.863 -3.185
H 0.083 -2.140 0.912
C -1.841 -1.503 0.209
H -1.368 -3.759 2.070
N 1.257 0.284 0.516
C 2.669 4.544 -0.994
C 3.273 5.056 -2.138
H -2.189 -2.423 2.911
H 1.293 -0.623 2.754
H 2.404 5.169 -0.155
H 0.735 -1.640 4.771
C -0.851 -1.765 1.345
H -3.676 -3.687 -0.155
C 3.607 4.228 -3.216
O 1.845 2.483 0.035
C -0.035 -1.507 4.018
C 2.328 -0.242 -2.446
H 0.534 -0.806 -1.945
H 3.488 6.114 -2.195
H -3.728 -3.656 1.620
H -1.739 -2.244 -0.587
C 2.298 1.017 -1.641
N 0.355 -0.469 3.103
C 2.427 3.184 -0.986
H -1.532 -0.029 2.377
H 3.614 2.234 -4.024
H 4.074 4.661 -4.088
H 3.309 -0.717 -2.403
H -5.165 -3.241 0.694
C 1.790 1.185 -0.392
C -0.577 -0.407 1.995
H -0.248 1.565 1.133
O 1.408 -1.219 -1.976
P -3.630 -1.377 0.710
C -1.248 -2.743 2.444
C -4.077 -3.164 0.715
H 2.132 0.001 -3.494
H 1.383 -0.645 0.129
H -0.974 -1.205 4.495
C 2.745 2.329 -2.045
H -3.983 -1.631 -1.712